## Enthalpies of isomers, calculated (gas phase, 298.15 K)

### C10H12F3NO2 (±0.7 kcal/mol)

isomer	ΔH relative to the lowest isomer listed (kcal/mol)
CC(C)(CO)c1cncc(OC(F)(F)F)c1	0.0
OCCOCCc1cc(C(F)(F)F)ccn1	6.9
FC(F)(F)Oc1ccc(OC2CCCC2)[nH]1	10.5
C#CN1C[C@H](O)C[C@](C(C)=O)(C(F)(F)F)C1	42.4

### C2H3F3OS (±0.3 kcal/mol)

isomer	ΔH relative to the lowest isomer listed (kcal/mol)
O[C@H](S)C(F)(F)F	0.0
FC(F)(F)OCS	0.1

### C13H18N2O2S4 (±0.3 kcal/mol)

isomer	ΔH relative to the lowest isomer listed (kcal/mol)
C=COCC[C@]1(C=O)CC[C@](CSc2ncns2)(SC)S1	0.0
C=COCC[C@]1(C=O)CC[C@@](CSc2ncns2)(SC)S1	1.2

### C14H18O3 (±0.3 kcal/mol)

isomer	ΔH relative to the lowest isomer listed (kcal/mol)
C=CO[C@H](/C=C/c1ccc(OC)cc1)COC	0.0
C=CO[C@H](/C=C\c1ccc(OC)cc1)COC	1.1

### C7H11F3S (±0.2 kcal/mol)

isomer	ΔH relative to the lowest isomer listed (kcal/mol)
CS[C@H]1CCC[C@@H]1C(F)(F)F	0.0
CS[C@H]1CCC[C@H]1C(F)(F)F	3.3

### C10H23N3O2S2Si (±0.3 kcal/mol)

isomer	ΔH relative to the lowest isomer listed (kcal/mol)
C[C@]12NCC[C@H]1[C@H](S(N)(=O)=O)N([Si](C)(C)C)CS2	0.0
C[C@]12NCC[C@H]1[C@@H](S(N)(=O)=O)N([Si](C)(C)C)CS2	2.0
C[C@]12NCC[C@@H]1[C@@H](S(N)(=O)=O)N([Si](C)(C)C)CS2	2.3
C[C@]12NCC[C@@H]1[C@H](S(N)(=O)=O)N([Si](C)(C)C)CS2	7.4